Computed molecules in contact (gas phase, best geometry found, against the relaxed molecules far apart, machine-learned potential, ±0.4 kJ/mol)

pair: binding energy (kJ/mol)
acetamide (CC(N)=O) with isobutane (CC(C)C): 11
C#CCCP with acetylene (C#C): 13
formaldehyde (C=O) with chloromethane (CCl): 14
CC(C)/C=C/P with acetaldehyde (CC=O): 16
CC#C[C@@H]1CO1 with chloromethane (CCl): 17
cyclopentanone (O=C1CCCC1) with bromomethane (CBr): 21
CN(C)CC#N with OC=O: 23
CSCC(N)=O with thiophene (c1ccsc1): 23
N#CC=S with acetone (CC(C)=O): 24
C/N=C/CC#N with hydrogen bromide (Br): 31
S[C@@H]1CCO1 with 2-pyridone (O=c1cccc[nH]1): 47
pyridinium (c1cc[nH+]cc1) with N-methylacetamide (CNC(C)=O): 118